Bond dissociation enthalpies of ClCc1ccn[nH]1, computed (gas phase, 298.15 K, ±0.019 eV)

bond	radicals formed	bond dissociation enthalpy (eV)
C-H	ClCc1[c]cn[nH]1 + [H]	5.232
C-H	ClCc1c[c]n[nH]1 + [H]	5.092
C-C	[CH2]Cl + [c]1ccn[nH]1	4.663
N-H	ClCC1=CC=N[N]1 + [H]	4.659
C-H	Cl[CH]c1ccn[nH]1 + [H]	3.726
C-Cl	[Cl] + [CH2]c1ccn[nH]1	3.057